**Computed isomers of C12H11F3O3 (gas phase, 298.15 K, from a machine-learned potential, ±0.3 kcal/mol)**

isomer                            ΔH relative to the lowest isomer listed (kcal/mol)
O=C(/C=C\c1ccc(C(F)(F)F)cc1)OCCO  3.9
O=C(/C=C/c1ccc(C(F)(F)F)cc1)OCCO  0.0